Geometry, computed (isolated molecules, Å, at the energy minimum)

C=C(C(C)C)[C@H]1C[C@@]2(C(F)(F)F)CCCO[C@H]2C[C@H]1S(N)(=O)=O, C15H24F3NO3S:

47
C15H24F3NO3S
C -0.819 0.530 -2.800
C 0.219 -0.089 -2.236
C 1.205 -0.918 -3.033
C 0.623 -1.497 -4.315
C 2.460 -0.095 -3.341
C 0.523 0.008 -0.754
C -0.178 1.169 -0.050
C 0.129 1.344 1.449
C 1.492 1.997 1.642
F 2.512 1.223 1.232
F 1.597 3.150 0.971
F 1.734 2.281 2.933
C -0.938 2.284 2.071
C -1.270 1.898 3.505
C -1.826 0.478 3.528
O -1.255 -0.336 2.503
C 0.093 -0.004 2.214
C 0.697 -1.172 1.458
C 0.269 -1.314 -0.002
S -1.393 -1.963 -0.289
N -1.602 -2.944 1.017
O -1.315 -2.837 -1.420
O -2.357 -0.906 -0.277
H -1.024 0.431 -3.855
H -1.512 1.127 -2.227
H 1.508 -1.762 -2.405
H 0.388 -0.710 -5.032
H 1.348 -2.161 -4.786
H -0.285 -2.062 -4.108
H 3.209 -0.709 -3.841
H 2.204 0.737 -3.997
H 2.913 0.317 -2.439
H 1.605 0.150 -0.669
H 0.054 2.099 -0.571
H -1.250 1.014 -0.128
H -0.606 3.320 2.011
H -1.842 2.203 1.467
H -0.382 1.978 4.131
H -2.012 2.579 3.919
H -2.896 0.480 3.328
H -1.654 0.007 4.500
H 0.645 0.103 3.155
H 0.487 -2.085 2.010
H 1.779 -1.042 1.442
H 0.872 -2.110 -0.441
H -2.133 -3.758 0.740
H -2.015 -2.432 1.787

Rotational constants (GHz): 0.349, 0.218, 0.160

C=C([C@H](C)c1nnn[nH]1)[C@H](C)CS(N)(=O)=O, C8H15N5O2S:

31
C8H15N5O2S
C -2.690 0.589 -0.127
C -1.472 0.157 -0.458
C -0.843 0.611 -1.767
C -0.555 -0.560 -2.712
C 0.374 1.455 -1.556
N 0.413 2.767 -1.662
N 1.684 3.134 -1.355
N 2.405 2.103 -1.070
N 1.602 1.032 -1.211
C -0.676 -0.787 0.424
C -1.530 -1.840 1.124
C 0.142 0.022 1.449
S 1.658 -0.801 1.862
N 2.448 0.332 2.738
O 1.394 -1.904 2.728
O 2.366 -1.010 0.626
H -3.222 1.284 -0.761
H -3.187 0.267 0.776
H -1.557 1.278 -2.247
H -0.194 -0.189 -3.669
H 0.199 -1.237 -2.311
H -1.466 -1.131 -2.880
H 1.937 0.123 -0.913
H 0.035 -1.314 -0.216
H -0.899 -2.520 1.694
H -2.100 -2.414 0.396
H -2.231 -1.378 1.818
H -0.406 0.168 2.379
H 0.436 0.999 1.070
H 3.168 0.805 2.211
H 2.769 -0.042 3.618

Rotational constants (GHz): 0.632, 0.430, 0.307

C=C([C@H](C=O)[Si@](C)(CC(=O)O)[C@@]1(Cl)SCC[C@H]1Cl)S(N)(=O)=O, C11H17Cl2NO5S2Si:

39
C11H17Cl2NO5S2Si
C 0.292 -2.072 -2.672
C -0.674 -1.518 -1.942
C -0.687 -0.146 -1.340
C -0.230 0.946 -2.276
O 0.302 0.789 -3.345
Si 0.059 -0.050 0.428
C 0.632 -1.689 1.067
C -1.319 0.705 1.487
C -2.579 -0.076 1.338
O -3.403 0.092 0.464
O -2.688 -1.042 2.259
C 1.592 1.107 0.436
Cl 2.636 0.394 -0.912
S 1.234 2.842 0.157
C 2.624 3.464 1.169
C 3.469 2.246 1.520
C 2.518 1.069 1.660
Cl 1.582 1.251 3.182
S -2.115 -2.485 -1.610
N -3.332 -1.513 -2.094
O -2.114 -3.645 -2.439
O -2.198 -2.601 -0.181
H 1.202 -1.530 -2.878
H 0.163 -3.066 -3.075
H -1.728 0.134 -1.127
H -0.454 1.964 -1.908
H 1.431 -2.088 0.442
H -0.193 -2.398 1.073
H 1.003 -1.574 2.087
H -1.488 1.724 1.141
H -1.000 0.718 2.525
H -3.421 -1.608 1.983
H 2.211 3.936 2.057
H 3.182 4.196 0.593
H 4.038 2.401 2.434
H 4.160 2.021 0.708
H 3.023 0.110 1.731
H -3.898 -1.927 -2.817
H -3.831 -1.082 -1.326

Rotational constants (GHz): 0.338, 0.153, 0.130

C=C(C(F)(F)F)[C@]1(N)CCC[C@H](/C=N/O)N1, C9H14F3N3O:

30
C9H14F3N3O
C -2.477 1.220 -1.002
C -2.176 0.088 -0.367
C -3.302 -0.714 0.230
F -3.191 -2.026 -0.051
F -4.500 -0.329 -0.213
F -3.336 -0.613 1.567
C -0.754 -0.473 -0.254
N -0.506 -1.503 -1.261
C -0.477 -1.066 1.137
C 0.992 -1.443 1.303
C 1.900 -0.261 0.993
C 1.582 0.263 -0.400
C 2.381 1.458 -0.812
N 3.232 1.972 -0.018
O 3.859 3.075 -0.616
N 0.166 0.624 -0.561
H -1.695 1.819 -1.442
H -3.499 1.549 -1.102
H -1.108 -2.300 -1.101
H -0.730 -1.127 -2.174
H -0.751 -0.315 1.882
H -1.111 -1.935 1.312
H 1.158 -1.791 2.323
H 1.232 -2.270 0.634
H 1.744 0.542 1.719
H 2.950 -0.545 1.056
H 1.775 -0.532 -1.125
H 2.210 1.884 -1.798
H 4.470 3.361 0.066
H -0.036 1.391 0.074

Rotational constants (GHz): 1.142, 0.262, 0.240

C=C(C(F)(F)F)[C@]1(N)CCC[C@H](/C=N\O)N1, C9H14F3N3O:

30
C9H14F3N3O
C -0.067 0.245 -3.023
C -0.374 -0.679 -2.112
C -1.088 -1.922 -2.571
F -1.073 -2.066 -3.897
F -0.539 -3.038 -2.056
F -2.377 -1.926 -2.199
C 0.014 -0.576 -0.632
N 1.234 -1.328 -0.349
C -1.101 -1.084 0.295
C -0.779 -0.807 1.761
C -0.471 0.667 1.984
C 0.650 1.101 1.038
C 0.946 2.563 1.167
N 1.607 3.128 2.100
O 2.066 2.184 3.035
N 0.333 0.830 -0.369
H 0.448 1.146 -2.728
H -0.309 0.103 -4.064
H 1.966 -1.012 -0.974
H 1.085 -2.313 -0.524
H -2.028 -0.575 0.019
H -1.265 -2.151 0.142
H -1.623 -1.117 2.379
H 0.083 -1.403 2.062
H -1.362 1.271 1.780
H -0.172 0.856 3.014
H 1.549 0.539 1.287
H 0.571 3.252 0.418
H 2.559 2.732 3.647
H -0.479 1.382 -0.629

Rotational constants (GHz): 1.263, 0.267, 0.248

C=C(C(F)(F)F)[C@]1(N)CCC[C@@H](/C=N/O)N1, C9H14F3N3O:

30
C9H14F3N3O
C -1.841 -2.147 -1.670
C -1.019 -1.912 -0.649
C -0.697 -3.047 0.291
F 0.611 -3.178 0.528
F -1.305 -2.897 1.481
F -1.115 -4.225 -0.191
C -0.369 -0.550 -0.415
N -1.203 0.452 -1.080
C 1.013 -0.527 -1.088
C 1.803 0.723 -0.720
C 1.921 0.849 0.794
C 0.554 0.805 1.465
C -0.244 2.078 1.310
N 0.263 3.131 0.808
O -0.678 4.175 0.800
N -0.170 -0.387 1.026
H -2.253 -3.130 -1.841
H -2.094 -1.346 -2.346
H -0.762 1.360 -1.047
H -2.097 0.533 -0.612
H 0.858 -0.596 -2.164
H 1.564 -1.408 -0.764
H 2.797 0.667 -1.166
H 1.332 1.618 -1.131
H 2.499 0.009 1.180
H 2.432 1.771 1.067
H 0.702 0.677 2.541
H -1.276 2.086 1.662
H -0.181 4.899 0.412
H -1.047 -0.484 1.523

Rotational constants (GHz): 1.061, 0.305, 0.297